Relaxed molecules: calculated positions (Å); atoms in the order of the SMILES, hydrogens last

CC(=O)CC(=C=O)C[C@@H]1CO1:

Bonds of each atom but hydrogen, with their lengths:
C1: C2 1.501, H12 1.085, H13 1.090, H14 1.091
C2: C1 1.501, O3 1.210, C4 1.525
O3: C2 1.210
C4: C2 1.525, C5 1.504, H15 1.094, H16 1.090
C5: C4 1.504, C6 1.315, C8 1.509
C6: C5 1.315, O7 1.164
O7: C6 1.164
C8: C5 1.509, C9 1.510, H17 1.091, H18 1.093
C9: C8 1.510, C10 1.459, O11 1.431, H19 1.086
C10: C9 1.459, O11 1.440, H20 1.082, H21 1.082
O11: C9 1.431, C10 1.440

atom x y z
C1 0.535 0.994 2.519
C2 -0.389 0.891 1.340
O3 -1.522 0.475 1.429
C4 0.156 1.401 0.010
C5 -0.389 0.684 -1.195
C6 -1.610 0.936 -1.614
O7 -2.677 1.170 -2.017
C8 0.408 -0.399 -1.879
C9 0.608 -1.646 -1.052
C10 -0.366 -2.114 -0.072
O11 0.844 -1.455 0.346
H12 0.002 0.766 3.436
H13 1.351 0.286 2.375
H14 0.968 1.994 2.574
H15 -0.081 2.469 -0.018
H16 1.243 1.323 0.007
H17 -0.069 -0.687 -2.817
H18 1.391 0.000 -2.141
H19 1.265 -2.384 -1.502
H20 -0.404 -3.168 0.169
H21 -1.265 -1.538 0.102

CC(=O)Oc1cccnc1CC(=O)O:

Bonds of each atom but hydrogen, with their lengths:
C1: C2 1.495, H15 1.086, H16 1.089, H17 1.085
C2: C1 1.495, O3 1.197, O4 1.371
O3: C2 1.197
O4: C2 1.371, C5 1.385
C5: O4 1.385, C6 1.380, C10 1.396
C6: C5 1.380, C7 1.388, H18 1.079
C7: C6 1.388, C8 1.385, H19 1.080
C8: C7 1.385, N9 1.336, H20 1.081
N9: C8 1.336, C10 1.335
C10: C5 1.396, N9 1.335, C11 1.503
C11: C10 1.503, C12 1.527, H21 1.087, H22 1.094
C12: C11 1.527, O13 1.201, O14 1.331
O13: C12 1.201
O14: C12 1.331, H23 0.985

atom x y z
C1 -2.752 -0.603 -2.183
C2 -2.029 -0.285 -0.914
O3 -2.273 -0.706 0.180
O4 -0.988 0.571 -1.163
C5 -0.200 0.910 -0.075
C6 -0.273 2.198 0.416
C7 0.556 2.552 1.472
C8 1.415 1.592 1.982
N9 1.477 0.348 1.500
C10 0.693 -0.008 0.480
C11 0.780 -1.423 -0.020
C12 2.147 -2.103 -0.010
O13 2.413 -2.948 -0.821
O14 2.987 -1.765 0.965
H15 -2.967 0.309 -2.733
H16 -2.111 -1.225 -2.806
H17 -3.665 -1.140 -1.950
H18 -0.965 2.899 -0.025
H19 0.536 3.546 1.893
H20 2.081 1.816 2.804
H21 0.409 -1.494 -1.039
H22 0.123 -2.041 0.599
H23 2.605 -1.000 1.453